Reaction energies (calculated, isolated molecules, 298.15 K, machine-learned potential, ±3 kJ/mol):

{"reaction": "CS(=O)C=NCS(C)=O + ClCl → CS(=O)CN=CS(=O)CCl + Cl", "type": "chlorination of a saturated carbon", "heat_of_reaction_kj_per_mol": -102.2}
{"reaction": "CS(=O)C=NCS(C)=O + [H][H] → CS(=O)CNCS(C)=O", "type": "hydrogenation of the C=N bond", "heat_of_reaction_kj_per_mol": -107.6}
{"reaction": "CS(=O)C=NCS(C)=O + ClCl → CS(=O)C=NCS(=O)CCl + Cl", "type": "chlorination of a saturated carbon", "heat_of_reaction_kj_per_mol": -103.4}